Computed reaction enthalpies from bond strengths (gas phase, 298.15 K, bond dissociation enthalpies in kcal/mol, ±0.6 kcal/mol)

NCc1ccc2c(Br)c[nH]c2c1 + hydrogen, [H][H] → ammonia, N + Cc1ccc2c(Br)c[nH]c2c1; broken N-C in NCc1ccc2c(Br)c[nH]c2c1 72.7, H-H in hydrogen, [H][H] 104.1; formed N-H in ammonia, N 107.2, C-H in Cc1ccc2c(Br)c[nH]c2c1 88.8; ΔH 176.8 - 196.0 = -19.2 kcal/mol

NCc1ccc2c(C(=O)O)c[nH]c2c1 + chlorine, ClCl → NC(Cl)c1ccc2c(C(=O)O)c[nH]c2c1 + hydrogen chloride, Cl; broken C-H in NCc1ccc2c(C(=O)O)c[nH]c2c1 80.3, Cl-Cl in chlorine, ClCl 57.8; formed C-Cl in NC(Cl)c1ccc2c(C(=O)O)c[nH]c2c1 69.1, H-Cl in hydrogen chloride, Cl 103.0; ΔH 138.1 - 172.1 = -34.0 kcal/mol

NCc1ccc2c(C3CC3)c[nH]c2c1 + hydrogen, [H][H] → c1ccc2c(C3CC3)c[nH]c2c1 + methylamine, CN; broken C-C in NCc1ccc2c(C3CC3)c[nH]c2c1 95.3, H-H in hydrogen, [H][H] 104.1; formed C-H in c1ccc2c(C3CC3)c[nH]c2c1 112.8, C-H in methylamine, CN 92.7; ΔH 199.4 - 205.5 = -6.1 kcal/mol

NCc1ccc2c(CN)c[nH]c2c1 + bromine, BrBr → NCc1c[nH]c2cc(Br)ccc12 + NCBr; broken C-C in NCc1ccc2c(CN)c[nH]c2c1 95.4, Br-Br in bromine, BrBr 46.0; formed C-Br in NCc1c[nH]c2cc(Br)ccc12 82.6, C-Br in NCBr 68.1; ΔH 141.4 - 150.7 = -9.3 kcal/mol

NCc1ccc2c(F)c[nH]c2c1 + chloromethane, CCl → ethylamine, CCN + Fc1c[nH]c2cc(Cl)ccc12; broken C-C in NCc1ccc2c(F)c[nH]c2c1 95.7, C-Cl in chloromethane, CCl 83.6; formed C-C in ethylamine, CCN 82.5, C-Cl in Fc1c[nH]c2cc(Cl)ccc12 97.0; ΔH 179.3 - 179.5 = -0.2 kcal/mol

NCc1ccc2c(S)c[nH]c2c1 + hydrogen, [H][H] → ammonia, N + Cc1ccc2c(S)c[nH]c2c1; broken N-C in NCc1ccc2c(S)c[nH]c2c1 72.7, H-H in hydrogen, [H][H] 104.1; formed N-H in ammonia, N 107.2, C-H in Cc1ccc2c(S)c[nH]c2c1 88.8; ΔH 176.8 - 196.0 = -19.2 kcal/mol

Nc1c[nH]c2cc(C(=O)O)ccc12 + chloromethane, CCl → methane, C + Nc1c[nH]c2c(Cl)c(C(=O)O)ccc12; broken H-C in Nc1c[nH]c2cc(C(=O)O)ccc12 114.7, C-Cl in chloromethane, CCl 83.6; formed H-C in methane, C 104.7, C-Cl in Nc1c[nH]c2c(Cl)c(C(=O)O)ccc12 94.8; ΔH 198.3 - 199.5 = -1.2 kcal/mol